Weakest bonds, calculated (gas phase, 298.15 K, ±2 kJ/mol)

| molecule | weakest bond | bond dissociation enthalpy (kJ/mol) |
| --- | --- | --- |
| CN(CS)[N+](=O)[O-] | N-N | 201 |
| CSc1cccnc1C(=O)OO | O-O | 163 |
| COOCC=CCCc1ccccc1 | O-O | 164 |
| O=C(CO[N+](=O)[O-])NCc1ccccc1 | N-O | 163 |
| O=[N+]([O-])N1CCOC(CO)C1 | N-N | 198 |
| Nc1ccc(OO)cc1 | O-O | 66 |
| OOCC=Cc1ccc(F)cc1 | O-O | 188 |